Distorted molecules: computed forces (eV/Å, ±0.009) and positions (Å); atoms in the order of the SMILES, hydrogens last

## CC(C)(C)[C@H]1O[C@H]1[SiH3]

Energy above the relaxed shape: 1.39 eV

atom,Fx (eV/Å),Fy (eV/Å),Fz (eV/Å),x (Å),y (Å),z (Å)
C1,-2.46,0.96,-5.75,-1.08,1.34,0.75
C2,-0.74,-1.32,0.18,-0.65,-0.07,0.52
C3,-2.73,-0.82,1.80,-0.98,-0.55,-0.91
C4,-0.38,4.09,1.44,-1.37,-1.00,1.59
C5,1.72,0.59,2.73,0.79,-0.15,0.80
O6,0.99,0.59,-0.97,1.49,-1.31,0.49
C7,-3.72,-1.99,-0.18,1.94,0.02,-0.12
Si8,0.66,-1.41,-1.36,1.96,0.26,-1.93
H9,1.52,-0.18,0.72,-2.20,1.44,0.52
H10,0.74,1.16,3.42,-0.85,1.76,1.63
H11,-0.39,-1.10,1.21,-0.63,2.04,-0.06
H12,0.28,0.48,-0.65,-0.69,0.15,-1.65
H13,1.75,0.18,-0.33,-2.13,-0.64,-0.92
H14,0.12,0.38,-0.05,-0.60,-1.56,-1.09
H15,0.21,-2.24,-0.35,-0.96,-1.94,1.56
H16,1.37,-0.73,0.50,-2.48,-0.87,1.41
H17,-0.85,-0.65,-2.68,-1.09,-0.61,2.72
H18,-0.34,-0.23,-2.01,1.01,0.16,1.91
H19,3.11,1.07,2.06,2.76,0.41,0.30
H20,-0.57,1.04,-0.19,1.24,1.41,-2.36
H21,-0.04,0.03,0.01,1.39,-0.92,-2.61
H22,-0.26,0.10,0.42,3.35,0.37,-2.46

Bond to hydrogen, length, relaxed length, force on H away from its neighbour:
C1–H9 1.15 1.09 -1.64
C1–H10 1.00 1.09 3.66
C1–H11 1.16 1.09 -1.66
C3–H12 1.06 1.09 0.85
C3–H13 1.15 1.09 -1.76
C3–H14 1.09 1.09 -0.30
C4–H15 1.03 1.09 2.15
C4–H16 1.13 1.09 -1.51
C4–H17 1.23 1.10 -2.87
C5–H18 1.17 1.09 -2.03
C7–H19 1.00 1.09 3.83
Si8–H20 1.42 1.48 1.19
Si8–H21 1.48 1.47 -0.01
Si8–H22 1.49 1.48 -0.38

## NC(=O)CCC(N)=O

Energy above the relaxed shape: 0.44 eV

atom,Fx (eV/Å),Fy (eV/Å),Fz (eV/Å),x (Å),y (Å),z (Å)
N1,0.00,-0.02,-0.01,-1.23,-1.86,0.02
C2,0.00,-0.03,0.02,-0.69,-1.27,1.12
O3,0.00,0.01,-0.02,-0.18,-1.89,2.03
C4,0.02,0.02,0.01,-0.77,0.25,1.13
C5,-0.01,0.00,0.00,0.46,0.87,0.46
C6,-0.11,-0.03,-0.13,0.43,0.76,-1.05
N7,-6.86,-1.71,-4.30,1.59,1.05,-1.67
O8,0.02,0.00,0.05,-0.58,0.45,-1.67
H9,0.00,0.00,0.00,-1.40,-1.30,-0.80
H10,0.00,0.02,0.00,-1.07,-2.85,-0.08
H11,0.01,0.00,-0.01,-0.81,0.55,2.17
H12,-0.01,0.00,0.00,-1.67,0.59,0.62
H13,0.00,0.01,0.00,0.50,1.94,0.70
H14,0.01,0.00,0.00,1.37,0.43,0.85
H15,7.02,1.75,4.36,2.33,1.23,-1.22
H16,-0.08,-0.02,0.03,1.63,1.01,-2.67

Bond to hydrogen, length, relaxed length, force on H away from its neighbour:
N1–H9 1.01 1.01 0.00
N1–H10 1.01 1.01 -0.02
C4–H11 1.08 1.08 -0.01
C4–H12 1.09 1.09 0.01
C5–H13 1.10 1.10 0.01
C5–H14 1.08 1.08 0.01
N7–H15 0.88 1.01 8.45
N7–H16 1.00 1.00 -0.03

## CC(=O)[C@H]1CCC=C[C@@H]1c1ccc(C#N)cc1

Energy above the relaxed shape: 0.54 eV

atom,Fx (eV/Å),Fy (eV/Å),Fz (eV/Å),x (Å),y (Å),z (Å)
C1,-0.03,0.19,2.54,-2.88,-0.49,-1.15
C2,-0.70,-0.95,2.68,-1.44,-0.54,-1.54
O3,1.03,0.98,-2.53,-1.05,-0.11,-2.56
C4,-0.65,0.20,0.04,-0.49,-1.16,-0.51
C5,2.67,1.00,-0.62,-0.36,-2.65,-0.81
C6,0.12,-1.09,-1.09,0.52,-3.33,0.24
C7,-1.11,-2.39,0.23,1.75,-2.51,0.58
C8,0.57,2.47,-0.56,1.89,-1.27,0.25
C9,0.34,-0.13,0.52,0.86,-0.44,-0.51
C10,0.63,-2.76,2.29,0.70,0.97,0.05
C11,-0.51,1.47,-0.17,0.71,1.11,1.45
C12,0.35,-0.10,-0.68,0.51,2.38,2.01
C13,-0.12,0.06,0.03,0.36,3.49,1.14
C14,-0.30,2.44,1.37,0.17,4.81,1.69
N15,0.35,-2.76,-1.33,0.03,5.88,2.18
C16,0.15,-0.64,1.72,0.38,3.33,-0.25
C17,-0.41,1.74,-2.91,0.56,2.04,-0.74
H18,0.37,-0.77,-0.71,-3.02,0.30,-0.35
H19,-0.86,0.19,-1.37,-3.50,-0.21,-1.94
H20,0.20,0.34,-0.37,-3.22,-1.43,-0.67
H21,-0.01,0.14,-0.13,-0.93,-1.08,0.49
H22,-0.26,-0.03,0.19,0.17,-2.72,-1.78
H23,-1.54,-0.83,0.05,-1.29,-3.10,-0.94
H24,-0.10,-0.21,0.78,-0.10,-3.48,1.10
H25,-0.18,1.28,0.62,0.80,-4.36,-0.15
H26,0.30,0.07,0.12,2.51,-3.05,1.12
H27,-0.36,-0.03,-0.13,2.83,-0.76,0.51
H28,0.08,0.00,-0.45,1.19,-0.35,-1.54
H29,0.10,-0.45,-0.01,0.83,0.29,2.13
H30,-0.11,0.04,-0.21,0.53,2.52,3.09
H31,-0.06,0.48,-0.60,0.25,4.18,-0.86
H32,0.04,0.04,0.71,0.56,1.90,-1.84

Bond to hydrogen, length, relaxed length, force on H away from its neighbour:
C1–H18 1.13 1.10 -1.08
C1–H19 1.04 1.09 1.60
C1–H20 1.11 1.09 -0.51
C4–H21 1.10 1.10 -0.10
C5–H22 1.11 1.09 -0.29
C5–H23 1.04 1.09 1.73
C6–H24 1.07 1.10 0.71
C6–H25 1.14 1.09 -1.42
C7–H26 1.08 1.08 0.24
C8–H27 1.10 1.08 -0.35
C9–H28 1.09 1.09 0.45
C11–H29 1.07 1.08 0.35
C12–H30 1.09 1.08 -0.21
C16–H31 1.05 1.07 0.74
C17–H32 1.11 1.08 -0.71

## C=C[C@H](Cc1ccccc1)c1ccccc1

Energy above the relaxed shape: 0.73 eV

atom,Fx (eV/Å),Fy (eV/Å),Fz (eV/Å),x (Å),y (Å),z (Å)
C1,-0.97,0.55,0.88,2.04,0.61,3.20
C2,2.67,0.83,1.17,0.79,0.21,2.82
C3,-0.62,-1.63,0.42,0.42,-0.24,1.46
C4,2.02,-1.16,0.05,1.54,-0.27,0.47
C5,0.55,-2.24,2.20,1.15,-0.86,-0.87
C6,-0.01,-0.09,0.39,1.10,-2.28,-1.02
C7,-0.09,2.38,-0.03,0.66,-2.87,-2.20
C8,0.68,-0.16,1.56,0.25,-2.02,-3.26
C9,-0.58,-0.24,-2.63,0.30,-0.63,-3.06
C10,-0.57,0.83,-1.48,0.75,-0.07,-1.88
C11,-2.61,0.98,-1.17,-0.71,0.55,0.96
C12,-1.44,-1.13,-0.78,-0.66,1.97,1.00
C13,0.25,-1.62,0.56,-1.70,2.74,0.43
C14,0.00,1.46,-0.62,-2.81,2.09,-0.12
C15,0.18,-1.74,0.47,-2.87,0.72,-0.19
C16,1.63,4.79,0.64,-1.87,-0.10,0.36
H17,0.08,-0.25,-0.27,2.86,0.74,2.52
H18,-0.51,-0.63,-1.18,2.25,0.98,4.24
H19,-0.62,-0.15,0.16,0.05,0.22,3.59
H20,0.27,0.43,-0.21,0.04,-1.28,1.59
H21,0.08,0.14,-0.04,1.91,0.75,0.32
H22,-1.16,0.87,-0.67,2.40,-0.88,0.91
H23,-0.09,0.78,-0.45,1.39,-2.96,-0.20
H24,-0.01,-1.20,-0.15,0.62,-3.91,-2.30
H25,-0.35,0.09,-0.65,-0.03,-2.48,-4.18
H26,0.32,-0.50,1.36,0.01,-0.01,-3.96
H27,0.02,0.50,0.15,0.77,0.99,-1.80
H28,0.65,0.31,0.20,0.13,2.45,1.51
H29,-0.01,0.70,-0.03,-1.66,3.80,0.48
H30,0.47,-0.37,0.37,-3.62,2.69,-0.58
H31,-0.07,0.15,-0.06,-3.73,0.23,-0.63
H32,-0.19,-2.64,-0.16,-1.91,-1.12,0.34

Bond to hydrogen, length, relaxed length, force on H away from its neighbour:
C1–H17 1.07 1.08 0.20
C1–H18 1.12 1.08 -1.39
C2–H19 1.07 1.09 0.54
C3–H20 1.11 1.10 -0.52
C4–H21 1.10 1.09 0.16
C4–H22 1.14 1.09 -1.60
C6–H23 1.10 1.09 -0.84
C7–H24 1.05 1.08 1.21
C8–H25 1.07 1.08 0.61
C9–H26 1.13 1.08 -1.44
C10–H27 1.06 1.09 0.51
C12–H28 1.06 1.09 0.72
C13–H29 1.06 1.08 0.70
C14–H30 1.11 1.08 -0.70
C15–H31 1.08 1.08 0.01
C16–H32 1.02 1.08 2.65

## CC(C)(C)[C@H]1CC[C@H](CCO)C1=O

Energy above the relaxed shape: 0.76 eV

atom,Fx (eV/Å),Fy (eV/Å),Fz (eV/Å),x (Å),y (Å),z (Å)
C1,-3.06,0.07,0.78,-1.18,1.55,2.14
C2,0.55,-0.74,-2.03,-1.18,0.10,1.73
C3,0.63,-0.15,0.54,-2.39,-0.21,0.80
C4,-2.52,2.92,1.28,-1.17,-0.85,2.90
C5,1.16,0.83,0.76,0.14,-0.17,0.93
C6,-0.34,1.18,0.65,0.54,-1.64,0.64
C7,1.67,-1.92,-0.35,1.53,-1.48,-0.49
C8,-0.42,1.54,-0.29,0.95,-0.46,-1.41
C9,3.32,-2.14,3.20,1.88,0.21,-2.45
C10,-0.64,1.99,-2.53,1.32,0.97,-3.51
O11,0.68,-1.05,-1.00,0.93,2.32,-3.17
C12,-0.46,-0.40,-0.26,0.28,0.51,-0.43
O13,-0.05,0.28,0.06,-0.11,1.61,-0.72
H14,1.17,0.38,0.87,-0.40,1.75,2.80
H15,1.22,-0.17,-0.49,-2.16,1.73,2.71
H16,0.29,0.02,-0.46,-1.21,2.26,1.33
H17,-0.27,0.04,-0.02,-3.29,-0.07,1.39
H18,-0.10,0.03,-0.10,-2.40,0.48,-0.04
H19,0.05,0.38,0.12,-2.38,-1.25,0.44
H20,1.58,-0.53,-0.66,-2.13,-0.60,3.51
H21,0.58,-0.16,0.58,-0.32,-0.66,3.51
H22,0.06,-2.17,-0.51,-1.25,-1.83,2.58
H23,-1.10,-0.82,-0.56,1.01,0.33,1.50
H24,0.20,-0.13,-0.08,0.92,-2.12,1.53
H25,-0.31,-0.31,-0.17,-0.33,-2.17,0.30
H26,0.11,0.72,0.21,1.68,-2.46,-0.99
H27,-0.61,-0.15,-0.11,2.53,-1.15,-0.13
H28,-0.32,-0.24,-0.08,0.12,-0.89,-1.97
H29,-0.85,0.77,-0.10,2.53,-0.65,-2.82
H30,-1.02,-0.32,-0.51,2.68,0.80,-1.89
H31,-0.08,0.27,-0.09,0.48,0.41,-3.94
H32,-0.70,0.02,0.64,2.08,1.08,-4.33
H33,-0.41,-0.03,0.72,0.40,2.26,-2.39

Bond to hydrogen, length, relaxed length, force on H away from its neighbour:
C1–H14 1.04 1.09 1.50
C1–H15 1.15 1.09 -1.31
C1–H16 1.08 1.09 0.35
C3–H17 1.09 1.09 0.22
C3–H18 1.09 1.09 0.10
C3–H19 1.10 1.09 -0.40
C4–H20 1.16 1.09 -1.76
C4–H21 1.06 1.09 0.77
C4–H22 1.03 1.10 2.21
C5–H23 1.15 1.10 -1.46
C6–H24 1.08 1.09 0.06
C6–H25 1.07 1.10 0.46
C7–H26 1.11 1.08 -0.72
C7–H27 1.11 1.09 -0.63
C8–H28 1.09 1.10 0.38
C9–H29 1.14 1.10 -1.03
C9–H30 1.14 1.09 -1.13
C10–H31 1.10 1.09 -0.04
C10–H32 1.12 1.09 -0.94
O11–H33 0.94 0.96 0.83

## OB(O)/C=C\C=C\c1ccc(F)cc1

Energy above the relaxed shape: 1.86 eV

atom,Fx (eV/Å),Fy (eV/Å),Fz (eV/Å),x (Å),y (Å),z (Å)
O1,-1.81,2.96,-2.85,2.03,-0.25,4.86
B2,1.35,-2.11,3.27,1.45,-0.21,3.51
O3,-0.43,-0.02,-1.37,0.95,0.96,3.13
C4,-1.06,1.76,-1.50,1.40,-1.59,2.75
C5,1.09,2.94,3.08,0.90,-1.74,1.47
C6,-0.28,0.71,0.82,0.40,-0.69,0.65
C7,3.36,-7.40,1.91,-0.11,-0.91,-0.57
C8,-2.04,5.74,-2.18,-0.60,-0.11,-1.50
C9,-0.09,-0.35,-0.77,-0.99,-0.56,-2.74
C10,-0.81,-1.72,-3.58,-1.51,0.33,-3.66
C11,-1.50,2.40,-0.98,-1.63,1.66,-3.40
F12,1.16,-1.79,1.68,-2.21,2.53,-4.38
C13,1.58,-3.68,1.60,-1.32,2.21,-2.18
C14,-1.67,-0.57,-4.59,-0.76,1.31,-1.19
H15,0.82,-2.25,0.44,2.38,-1.04,5.18
H16,0.22,0.66,0.84,1.11,1.67,3.72
H17,0.21,-0.56,0.03,1.74,-2.45,3.30
H18,-0.04,-3.75,-1.77,0.97,-2.65,1.07
H19,-0.07,0.21,0.02,0.38,0.29,1.09
H20,-0.84,2.55,0.99,0.11,-2.05,-0.96
H21,-0.15,0.69,0.44,-0.86,-1.62,-3.05
H22,0.69,0.57,2.01,-1.86,-0.02,-4.71
H23,-0.24,2.32,0.49,-1.47,3.20,-2.00
H24,0.55,0.71,1.99,-0.42,1.70,-0.30

Bond to hydrogen, length, relaxed length, force on H away from its neighbour:
O1–H15 0.92 0.96 2.39
O3–H16 0.94 0.96 1.07
C4–H17 1.08 1.09 0.53
C5–H18 1.00 1.08 4.13
C6–H19 1.07 1.08 0.20
C7–H20 1.22 1.08 -2.84
C9–H21 1.11 1.08 -0.80
C10–H22 1.16 1.08 -2.20
C13–H23 1.02 1.08 2.38
C14–H24 1.03 1.09 2.17

## C=C[C@H](O/C=C/O)c1ccccc1

Energy above the relaxed shape: 1.26 eV

atom,Fx (eV/Å),Fy (eV/Å),Fz (eV/Å),x (Å),y (Å),z (Å)
C1,4.76,3.86,-8.60,-2.35,2.24,-0.67
C2,1.01,-3.77,5.60,-1.81,1.55,0.18
C3,0.06,0.18,-0.32,-0.42,1.00,0.34
O4,-0.03,-0.02,0.01,0.36,1.45,-0.76
C5,0.04,0.06,-0.01,1.69,1.13,-0.65
C6,-0.04,-0.05,0.01,2.61,2.08,-0.78
O7,0.01,0.02,0.01,3.96,1.88,-0.79
C8,-0.05,0.00,0.01,-0.45,-0.51,0.43
C9,0.01,0.06,-0.01,-0.11,-1.16,1.61
C10,0.01,-0.02,0.03,-0.15,-2.55,1.69
C11,0.00,0.02,-0.01,-0.52,-3.30,0.58
C12,-0.01,-0.02,0.00,-0.85,-2.65,-0.61
C13,0.00,0.00,0.01,-0.82,-1.26,-0.68
H14,-2.35,-0.86,2.55,-1.54,2.58,-1.62
H15,-3.65,1.03,0.16,-3.24,2.65,-0.88
H16,0.30,-0.47,0.63,-2.50,1.26,0.97
H17,-0.07,0.03,-0.01,0.01,1.39,1.27
H18,0.01,-0.02,0.00,1.94,0.08,-0.50
H19,0.00,0.00,0.00,2.35,3.12,-0.92
H20,-0.01,-0.01,0.00,4.14,0.94,-0.68
H21,-0.01,-0.01,-0.01,0.19,-0.58,2.47
H22,0.00,0.01,-0.02,0.11,-3.05,2.61
H23,0.00,0.00,0.00,-0.55,-4.38,0.63
H24,0.00,0.01,0.00,-1.14,-3.23,-1.48
H25,0.00,0.00,-0.01,-1.08,-0.75,-1.60

Bond to hydrogen, length, relaxed length, force on H away from its neighbour:
C1–H14 1.29 1.08 -3.57
C1–H15 1.00 1.08 3.63
C2–H16 1.09 1.09 0.39
C3–H17 1.10 1.10 -0.03
C5–H18 1.09 1.09 0.02
C6–H19 1.08 1.08 0.00
O7–H20 0.96 0.96 0.01
C9–H21 1.08 1.08 -0.02
C10–H22 1.08 1.08 -0.02
C11–H23 1.08 1.08 0.00
C12–H24 1.09 1.09 -0.01
C13–H25 1.08 1.08 0.01